Electron affinities of radicals (computed, isolated molecules, 298.15 K, ±3 kJ/mol):

| radical | anion | electron affinity (kJ/mol) |
| --- | --- | --- |
| N#Cc1ccc(C2=N[N]C(C(F)(F)F)=C2)cc1 | N#Cc1ccc(-c2cc(C(F)(F)F)[n-]n2)cc1 | 389.7 |